Conformers of CC(C)(C)[C@H]1CC[C@H](C(=C\CCCc2ccno2)/C=N/O)O1 (computed, isolated molecules, atoms numbered as in the SMILES, hydrogens last, ±0.4 kJ/mol)

conformer	shape	ΔE (kJ/mol)
1	C1-C2-C5-C6 59°; C7-C8-C9-C10 -99°; C9-C10-C11-C12 125°; C10-C11-C12-C13 -69°; C11-C12-C13-C14 -70°	0.0
2	C1-C2-C5-C6 -63°; C7-C8-C9-C10 -79°; C9-C10-C11-C12 -117°; C10-C11-C12-C13 69°; C11-C12-C13-C14 -177°	6.6
3	C1-C2-C5-C6 179°; C7-C8-C9-C10 -85°; C9-C10-C11-C12 -93°; C10-C11-C12-C13 -59°; C11-C12-C13-C14 71°	9.1
4	C1-C2-C5-C6 63°; C7-C8-C9-C10 -105°; C9-C10-C11-C12 -136°; C10-C11-C12-C13 176°; C11-C12-C13-C14 57°	9.7
5	C1-C2-C5-C6 67°; C7-C8-C9-C10 -105°; C9-C10-C11-C12 -85°; C10-C11-C12-C13 173°; C11-C12-C13-C14 -179°	13.5